# Tautomeric equilibria (calculated, gas phase, 298.15 K, ±0.02 eV)

| tautomer A | tautomer B | ΔH (A to B) (eV) | ΔG (A to B) (eV) | B at equilibrium (%) |
| --- | --- | --- | --- | --- |
| CC(C)C(=O)CC(=O)C(C)C | CC(C)=C(O)CC(=O)C(C)C | 0.352 | 0.353 | <1 |
| CC(C)C(=O)CC(=O)C(C)C | CC(C)=C(O)C=C(O)C(C)C | 0.638 | 0.629 | <1 |
| CC(C)C(=O)CC(=O)C(C)C | CC(C)=C(O)CC(O)=C(C)C | 0.846 | 0.834 | <1 |
| CC(C)C(=O)CC(=O)C(C)C | CC(C)C(=O)C=C(O)C(C)C | -0.163 | -0.129 | >99 |
| CC(C)C(=O)CC(=O)CO | CC(C)C(=O)CC(O)=CO | 0.468 | 0.452 | <1 |
| CC(C)C(=O)CC(=O)CO | CC(C)=C(O)CC(O)=CO | 0.801 | 0.774 | <1 |
| CC(C)C(=O)CC(=O)CO | CC(C)=C(O)CC(O)C=O | 0.526 | 0.521 | <1 |
| CC(C)C(=O)CC(=O)CO | CC(C)C(O)=CC(=O)CO | -0.147 | -0.131 | >99 |
| CC(C)C(=O)CC(=O)c1ccc(Cl)cc1 | CC(C)C(O)=CC(=O)c1ccc(Cl)cc1 | -0.149 | -0.115 | 99 |
| CC(C)C(=O)CC(=O)c1ccc(Cl)cc1 | CC(C)=C(O)CC(=O)c1ccc(Cl)cc1 | 0.402 | 0.410 | <1 |
| CC(C)C(=O)CC(=O)c1ccc(Cl)cc1 | CC(C)C(=O)C=C(O)c1ccc(Cl)cc1 | -0.136 | -0.107 | 98 |
| CC(C)C(=O)CC(=O)c1ccc(Cl)cc1 | CC(C)=C(O)C=C(O)c1ccc(Cl)cc1 | 0.623 | 0.601 | <1 |
| CC(C)C(=O)CC=O | CC(C)C(=O)C=CO | -0.190 | -0.142 | >99 |
| CC(C)C(=O)CC=O | CC(C)=C(O)CC=O | 0.392 | 0.393 | <1 |
| CC(C)C(=O)CC=O | CC(C)C(O)=CC=O | -0.179 | -0.125 | >99 |
| CC(C)C(=O)CC=O | CC(C)=C(O)C=CO | 0.522 | 0.520 | <1 |
| CCC(=O)CC(=O)C(F)F | CC=C(O)C=C(O)C(F)F | 0.490 | 0.497 | <1 |
| CCC(=O)CC(=O)C(F)F | CCC(O)=CC(O)=C(F)F | 0.848 | 0.871 | <1 |
| CCC(=O)CC(=O)C(F)F | CCC(=O)CC(O)=C(F)F | 0.568 | 0.592 | <1 |
| CCC(=O)CC(=O)C(F)F | CC=C(O)CC(=O)C(F)F | 0.406 | 0.419 | <1 |
| CCC(=O)CC(=O)OC(C)=O | C=C(O)OC(=O)CC(O)=CC | 1.195 | 1.252 | <1 |
| CCC(=O)CC(=O)OC(C)=O | C=C(O)OC(=O)C=C(O)CC | 0.928 | 0.987 | <1 |
| CCC(=O)CC(=O)OC(C)=O | C=C(O)OC(=O)CC(=O)CC | 0.845 | 0.876 | <1 |
| CCC(=O)CC(N)=O | CCC(=O)C=C(N)O | 0.195 | 0.226 | <1 |
| CCC(=O)CC(N)=O | CCC(=O)CC(=N)O | 0.583 | 0.575 | <1 |
| CCC(=O)CC(N)=O | CCC(O)=CC(N)=O | -0.020 | -0.028 | 75 |
| CN(C)C(=O)CC(=O)CCl | CN(C)C(O)=CC(=O)CCl | 0.016 | 0.051 | 12 |
| CN(C)C(=O)CC(=O)CCl | CN(C)C(=O)C=C(O)CCl | -0.108 | -0.076 | 95 |
| CN(C)C(=O)CC(=O)CCl | CN(C)C(=O)CC(O)=CCl | 0.318 | 0.348 | <1 |
| CN(C)C(=O)CC(=O)CCl | CN(C)C(O)=CC(O)=CCl | 1.109 | 1.160 | <1 |
| CN(C)C(=O)CC(N)=O | CN(C)C(=O)C=C(N)O | 0.326 | 0.358 | <1 |
| CN(C)C(=O)CC(N)=O | CN(C)C(=O)CC(=N)O | 0.519 | 0.532 | <1 |
| CN(C)C(=O)CC(N)=O | CN(C)C(O)=CC(=N)O | 0.930 | 0.987 | <1 |
| CN(C)C(=O)CC(N)=O | CN(C)C(O)=CC(N)=O | 0.309 | 0.358 | <1 |
| COC(=O)C(=O)CC(=O)CCO | COC(=O)C(=O)C=C(O)CCO | -0.058 | -0.042 | 84 |
| COC(=O)C(=O)CC(=O)CCO | COC(=O)C(O)=CC(=O)CCO | -0.111 | -0.099 | 98 |
| COC(=O)C(=O)CC(=O)CCO | COC(=O)C(=O)CC(O)=CCO | 0.504 | 0.478 | <1 |
| COC(=O)C(=O)CC(=O)CCO | COC(=O)C(O)=CC(O)=CCO | 0.391 | 0.366 | <1 |
| COC(=O)CC(=O)C(C)(C)C | COC(O)=CC(=O)C(C)(C)C | 0.205 | 0.240 | <1 |
| COC(=O)CC(=O)C(C)(C)C | COC(=O)C=C(O)C(C)(C)C | -0.143 | -0.089 | 97 |